## Calculated effects of one substituent (gas phase, 298.15 K, ±0.5 kcal/mol)

### Bond dissociation enthalpy

substituent: molecule, product, bond dissociation enthalpy (kcal/mol)
hydroxymethyl: NC(CC=O)CCO, [NH]C(CC=O)CCO + [H], 99.3
aminomethyl: NCCC(N)CC=O, [NH]C(CC=O)CCN + [H], 99.9
isopropyl: CC(C)CC(N)CC=O, CC(C)CC([NH])CC=O + [H], 100.4
acetyl: CC(=O)CC(N)CC=O, CC(=O)CC([NH])CC=O + [H], 100.9
methyl: CCC(N)CC=O, CCC([NH])CC=O + [H], 101.0
carbamoyl: NC(=O)CC(N)CC=O, [NH]C(CC=O)CC(N)=O + [H], 101.2
acetamido: CC(=O)NCC(N)CC=O, CC(=O)NCC([NH])CC=O + [H], 101.3
ethynyl: C#CCC(N)CC=O, C#CCC([NH])CC=O + [H], 101.3
acetoxy: CC(=O)OCC(N)CC=O, CC(=O)OCC([NH])CC=O + [H], 101.4
methylthio: CSCC(N)CC=O, CSCC([NH])CC=O + [H], 101.9
carboxy: NC(CC=O)CC(=O)O, [NH]C(CC=O)CC(=O)O + [H], 102.5
chloro: NC(CCl)CC=O, [NH]C(CCl)CC=O + [H], 103.4

hydroxy: CC(=O)N1CCN(O)CC1, CC(=O)N1[CH]CN(O)CC1 + [H], 93.0
ethyl: CCN1CCN(C(C)=O)CC1, CCN1C[CH]N(C(C)=O)CC1 + [H], 93.0
aminomethyl: CC(=O)N1CCN(CN)CC1, CC(=O)N1[CH]CN(CN)CC1 + [H], 93.1
benzyl: CC(=O)N1CCN(Cc2ccccc2)CC1, CC(=O)N1[CH]CN(Cc2ccccc2)CC1 + [H], 93.1
chloro: CC(=O)N1CCN(Cl)CC1, CC(=O)N1[CH]CN(Cl)CC1 + [H], 93.1
cyano: CC(=O)N1CCN(C#N)CC1, CC(=O)N1[CH]CN(C#N)CC1 + [H], 93.5
tert-butyl: CC(=O)N1CCN(C(C)(C)C)CC1, CC(=O)N1[CH]CN(C(C)(C)C)CC1 + [H], 94.0
acetyl: CC(=O)N1CCN(C(C)=O)CC1, CC(=O)N1[CH]CN(C(C)=O)CC1 + [H], 94.1
vinyl: C=CN1CCN(C(C)=O)CC1, C=CN1C[CH]N(C(C)=O)CC1 + [H], 94.3
cyclopropyl: CC(=O)N1CCN(C2CC2)CC1, CC(=O)N1[CH]CN(C2CC2)CC1 + [H], 94.3
amino: CC(=O)N1CCN(N)CC1, CC(=O)N1[CH]CN(N)CC1 + [H], 94.8
carboxy: CC(=O)N1CCN(C(=O)O)CC1, CC(=O)N1[CH]CN(C(=O)O)CC1 + [H], 95.0

### Proton affinity

substituent: molecule, product, proton affinity (kcal/mol)
cyano: CCc1csc(C#N)n1, CCc1csc(C#N)[nH+]1, 207.3
fluoro: CCc1csc(F)n1, CCc1csc(F)[nH+]1, 210.3
chloro: CCc1csc(Cl)n1, CCc1csc(Cl)[nH+]1, 215.0
acetyl: CCc1csc(C(C)=O)n1, CCc1csc(C(C)=O)[nH+]1, 218.7
H: CCc1cscn1, CCc1csc[nH+]1, 220.0
mercapto: CCc1csc(S)n1, CCc1csc(S)[nH+]1, 220.1
methoxycarbonyl: CCc1csc(C(=O)OC)n1, CCc1csc(C(=O)OC)[nH+]1, 222.1
vinyl: C=Cc1nc(CC)cs1, C=Cc1[nH+]c(CC)cs1, 224.0
ethyl: CCc1csc(CC)n1, CCc1csc(CC)[nH+]1, 225.8
cyclopropyl: CCc1csc(C2CC2)n1, CCc1csc(C2CC2)[nH+]1, 225.9
acetamido: CCc1csc(NC(C)=O)n1, CCc1csc(NC(C)=O)[nH+]1, 226.9
benzyl: CCc1csc(Cc2ccccc2)n1, CCc1csc(Cc2ccccc2)[nH+]1, 229.6